## Acidities, computed (isolated molecules, 298.15 K, ±0.02 eV)

### O=C(CCCO)NO

ion formed	atom	deprotonation enthalpy (eV)
O=C(CCCO)[N-]O	N	14.447
O=C(CCCO)N[O-]	O	14.974
O=C([CH-]CCO)NO	C	15.382

### O=C(CCc1ccccc1)NO

ion formed	atom	deprotonation enthalpy (eV)
O=C(CCc1ccccc1)[N-]O	N	14.781
O=C(CCc1ccccc1)N[O-]	O	15.241
O=C([CH-]Cc1ccccc1)NO	C	15.621

### O=C(CF)NO

ion formed	atom	deprotonation enthalpy (eV)
O=C(CF)[N-]O	N	14.692
O=C(CF)N[O-]	O	15.195
O=C([CH-]F)NO	C	15.784